## Bond dissociation enthalpies, computed (isolated molecules, 298.15 K, from a machine-learned potential, ±2 kJ/mol)

### C=C(C)CC(=S)OC

bond,radicals formed,bond dissociation enthalpy (kJ/mol)
C-O,C=C(C)CC([O])=S + [CH3],256
C-C,[CH2]C(=C)C + CO[C]=S,319
C-H,C=C(C)[CH]C(=S)OC + [H],342
C-C,C=[C]C + [CH2]C(=S)OC,366
C-H,[CH2]C(=C)CC(=S)OC + [H],371
C-O,C=C(C)C[C]=S + C[O],398
C-H,[CH2]OC(=S)CC(=C)C + [H],415
C-C,C=[C]CC(=S)OC + [CH3],419
C-H,[CH]=C(C)CC(=S)OC + [H],469

### O=CC1CCN([N+](=O)[O-])CC1

bond,radicals formed,bond dissociation enthalpy (kJ/mol)
N-N,O=CC1CC[N]CC1 + O=[N+][O-],201
C-C,[CH]=O + O=[N+]([O-])N1CC[CH]CC1,340
C-H,O=C[C]1CCN([N+](=O)[O-])CC1 + [H],362
C-H,O=[C]C1CCN([N+](=O)[O-])CC1 + [H],372
C-H,O=CC1C[CH]N([N+](=O)[O-])CC1 + [H],390
C-H,O=CC1[CH]CN([N+](=O)[O-])CC1 + [H],417

### C#CCC(=O)CF

bond,radicals formed,bond dissociation enthalpy (kJ/mol)
C-C,C#C[CH2] + O=[C]CF,301
C-C,C#CC[C]=O + [CH2]F,348
C-H,C#C[CH]C(=O)CF + [H],352
C-H,C#CCC(=O)[CH]F + [H],380
C-F,C#CCC([CH2])=O + [F],429
C-C,[C]#C + [CH2]C(=O)CF,485
C-H,[C]#CCC(=O)CF + [H],559

### CC(=O)c1ccc(C(C)C)nn1

bond,radicals formed,bond dissociation enthalpy (kJ/mol)
C-C,C[CH]c1ccc(C(C)=O)nn1 + [CH3],322
C-H,C[C](C)c1ccc(C(C)=O)nn1 + [H],359
C-C,[CH3] + CC(C)c1ccc([C]=O)nn1,374
C-H,[CH2]C(=O)c1ccc(C(C)C)nn1 + [H],400
C-C,C[C]=O + CC(C)c1cc[c]nn1,400
C-C,CC(=O)c1cc[c]nn1 + C[CH]C,420
C-H,[CH2]C(C)c1ccc(C(C)=O)nn1 + [H],426
C-H,CC(=O)c1c[c]c(C(C)C)nn1 + [H],463
C-H,CC(=O)c1[c]cc(C(C)C)nn1 + [H],474